**Calculated proton affinities (isolated molecules, 298.15 K, ±2 kJ/mol)**

N#CC1C=CC=C1

ion formed	atom	proton affinity (kJ/mol)
[NH+]#CC1C=CC=C1	N	802

ON=C(Cl)COc1ccccc1

ion formed	atom	proton affinity (kJ/mol)
O[NH+]=C(Cl)COc1ccccc1	N	844
ON=C(Cl)C[OH+]c1ccccc1	O	804

NC(=O)c1cncc(F)c1

ion formed	atom	proton affinity (kJ/mol)
NC(=O)c1c[nH+]cc(F)c1	N	894
NC(=[OH+])c1cncc(F)c1	O	849

CC(C)CNC(=O)NCF

ion formed	atom	proton affinity (kJ/mol)
CC(C)CNC(=[OH+])NCF	O	899